# Reaction enthalpies from bond strengths (calculated, isolated molecules, 298.15 K, bond dissociation enthalpies in kJ/mol, ±3 kJ/mol)

O=C(O)CCC(=S)OCc1ccc(Cl)cc1 + CCl → CCOC(=S)CCC(=O)O + Clc1ccc(Cl)cc1; broken C-C in O=C(O)CCC(=S)OCc1ccc(Cl)cc1 431.5, C-Cl in CCl 349.7; formed C-C in CCOC(=S)CCC(=O)O 385.1, C-Cl in Clc1ccc(Cl)cc1 405.5; ΔH 781.2 - 790.6 = -9.4 kJ/mol

O=C(OCF)c1cccc([N+](=O)[O-])c1 + Br → O=C(OCF)c1cc(Br)cc([N+](=O)[O-])c1 + [H][H]; broken C-H in O=C(OCF)c1cccc([N+](=O)[O-])c1 476.9, Br-H in Br 364.7; formed C-Br in O=C(OCF)c1cc(Br)cc([N+](=O)[O-])c1 339.6, H-H in [H][H] 435.4; ΔH 841.6 - 775.0 = 66.6 kJ/mol